# Electron affinities of radicals, calculated (isolated molecules, 298.15 K, from a machine-learned potential, ±2 kJ/mol)

radical,anion,electron affinity (kJ/mol)
C=CCOC(=O)[C](O)C1CC1,C=CCOC(=O)[C-](O)C1CC1,120
C=CCOC(=O)C([O])C1CC1,C=CCOC(=O)C([O-])C1CC1,242
C=CCOC(=O)[C](O)C=C,C=CCOC(=O)[C-](O)C=C,143
C=CCOC(=O)C([O])C=C,C=CCOC(=O)C([O-])C=C,245